## Calculated effects of one substituent (gas phase, 298.15 K, ±0.02 eV)

### Bond dissociation enthalpy

| substituent | molecule | product | bond dissociation enthalpy (eV) |
| --- | --- | --- | --- |
| benzyl | Cc1cccc(CCCc2ccccc2)c1 | Cc1cc[c]c(CCCc2ccccc2)c1 + [H] | 4.876 |
| carbamoyl | Cc1cccc(CCC(N)=O)c1 | Cc1cc[c]c(CCC(N)=O)c1 + [H] | 4.882 |
| aminomethyl | Cc1cccc(CCCN)c1 | Cc1cc[c]c(CCCN)c1 + [H] | 4.884 |
| isopropyl | Cc1cccc(CCC(C)C)c1 | Cc1cc[c]c(CCC(C)C)c1 + [H] | 4.886 |
| methylthio | CSCCc1cccc(C)c1 | CSCCc1[c]ccc(C)c1 + [H] | 4.887 |
| phenyl | Cc1cccc(CCc2ccccc2)c1 | Cc1cc[c]c(CCc2ccccc2)c1 + [H] | 4.887 |
| amino | Cc1cccc(CCN)c1 | Cc1cc[c]c(CCN)c1 + [H] | 4.889 |
| methyl | CCCc1cccc(C)c1 | CCCc1[c]ccc(C)c1 + [H] | 4.889 |
| dimethylamino | Cc1cccc(CCN(C)C)c1 | Cc1cc[c]c(CCN(C)C)c1 + [H] | 4.894 |
| hydroxy | Cc1cccc(CCO)c1 | Cc1cc[c]c(CCO)c1 + [H] | 4.894 |
| acetoxy | CC(=O)OCCc1cccc(C)c1 | CC(=O)OCCc1[c]ccc(C)c1 + [H] | 4.895 |
| chloro | Cc1cccc(CCCl)c1 | Cc1cc[c]c(CCCl)c1 + [H] | 4.900 |

| substituent | molecule | product | bond dissociation enthalpy (eV) |
| --- | --- | --- | --- |
| ethyl | CCCC(=O)NCO | CCCC([NH])=O + [CH2]O | 4.256 |
| tert-butyl | CC(C)(C)CC(=O)NCO | CC(C)(C)CC([NH])=O + [CH2]O | 4.263 |
| isopropyl | CC(C)CC(=O)NCO | CC(C)CC([NH])=O + [CH2]O | 4.265 |
| hydroxy | O=C(CO)NCO | [NH]C(=O)CO + [CH2]O | 4.275 |
| acetoxy | CC(=O)OCC(=O)NCO | CC(=O)OCC([NH])=O + [CH2]O | 4.288 |
| trifluoromethyl | O=C(CC(F)(F)F)NCO | [NH]C(=O)CC(F)(F)F + [CH2]O | 4.314 |
| bromo | O=C(CBr)NCO | [NH]C(=O)CBr + [CH2]O | 4.334 |
| formyl | O=CCC(=O)NCO | [NH]C(=O)CC=O + [CH2]O | 4.339 |
| nitro | O=C(C[N+](=O)[O-])NCO | [NH]C(=O)C[N+](=O)[O-] + [CH2]O | 4.365 |
| methoxy | COCC(=O)NCO | COCC([NH])=O + [CH2]O | 4.393 |
| fluoro | O=C(CF)NCO | [NH]C(=O)CF + [CH2]O | 4.415 |
| dimethylamino | CN(C)CC(=O)NCO | CN(C)CC([NH])=O + [CH2]O | 4.416 |

### Proton affinity

| substituent | molecule | product | proton affinity (eV) |
| --- | --- | --- | --- |
| cyano | C=CCC(=O)c1cccc(C#N)c1 | C=CCC(=[OH+])c1cccc(C#N)c1 | 8.746 |
| fluoro | C=CCC(=O)c1cccc(F)c1 | C=CCC(=[OH+])c1cccc(F)c1 | 8.952 |
| carboxy | C=CCC(=O)c1cccc(C(=O)O)c1 | C=CCC(=[OH+])c1cccc(C(=O)O)c1 | 8.973 |
| carbamoyl | C=CCC(=O)c1cccc(C(N)=O)c1 | C=CCC(=[OH+])c1cccc(C(N)=O)c1 | 9.064 |
| mercapto | C=CCC(=O)c1cccc(S)c1 | C=CCC(=[OH+])c1cccc(S)c1 | 9.071 |
| hydroxy | C=CCC(=O)c1cccc(O)c1 | C=CCC(=[OH+])c1cccc(O)c1 | 9.109 |
| acetoxy | C=CCC(=O)c1cccc(OC(C)=O)c1 | C=CCC(=[OH+])c1cccc(OC(C)=O)c1 | 9.139 |
| methylthio | C=CCC(=O)c1cccc(SC)c1 | C=CCC(=[OH+])c1cccc(SC)c1 | 9.148 |
| phenyl | C=CCC(=O)c1cccc(-c2ccccc2)c1 | C=CCC(=[OH+])c1cccc(-c2ccccc2)c1 | 9.205 |
| cyclopropyl | C=CCC(=O)c1cccc(C2CC2)c1 | C=CCC(=[OH+])c1cccc(C2CC2)c1 | 9.235 |
| tert-butyl | C=CCC(=O)c1cccc(C(C)(C)C)c1 | C=CCC(=[OH+])c1cccc(C(C)(C)C)c1 | 9.264 |
| hydroxymethyl | C=CCC(=O)c1cccc(CO)c1 | C=CCC(=[OH+])c1cccc(CO)c1 | 9.266 |